**Tautomers, computed (gas phase, 298.15 K, ±1.9 kJ/mol)**

{"tautomer_a": "CSc1ncc(C#N)[nH]1", "tautomer_b": "CSc1nc(C#N)c[nH]1", "delta_h_a_to_b_kj_per_mol": -3, "delta_g_a_to_b_kj_per_mol": -3}
{"tautomer_a": "CSc1ncc(C(C)(C)C)[nH]1", "tautomer_b": "CSc1nc(C(C)(C)C)c[nH]1", "delta_h_a_to_b_kj_per_mol": -5, "delta_g_a_to_b_kj_per_mol": -5}
{"tautomer_a": "CSc1ncc(C(C)C)[nH]1", "tautomer_b": "CSc1nc(C(C)C)c[nH]1", "delta_h_a_to_b_kj_per_mol": -4, "delta_g_a_to_b_kj_per_mol": -4}
{"tautomer_a": "CSc1ncc(C(F)(F)F)[nH]1", "tautomer_b": "CSc1nc(C(F)(F)F)c[nH]1", "delta_h_a_to_b_kj_per_mol": -8, "delta_g_a_to_b_kj_per_mol": -7}
{"tautomer_a": "CSc1nc(C(=N)O)c[nH]1", "tautomer_b": "CSc1nc(C(N)=O)c[nH]1", "delta_h_a_to_b_kj_per_mol": -52, "delta_g_a_to_b_kj_per_mol": -54}
{"tautomer_a": "CSC1=NC(=C(N)O)C=N1", "tautomer_b": "CSc1nc(C(N)=O)c[nH]1", "delta_h_a_to_b_kj_per_mol": -81, "delta_g_a_to_b_kj_per_mol": -82}
{"tautomer_a": "CSC1=NC(C(N)=O)C=N1", "tautomer_b": "CSc1nc(C(N)=O)c[nH]1", "delta_h_a_to_b_kj_per_mol": -68, "delta_g_a_to_b_kj_per_mol": -70}
{"tautomer_a": "CSc1ncc(C(=N)O)[nH]1", "tautomer_b": "CSc1nc(C(N)=O)c[nH]1", "delta_h_a_to_b_kj_per_mol": -59, "delta_g_a_to_b_kj_per_mol": -61}
{"tautomer_a": "CSc1ncc(CN)[nH]1", "tautomer_b": "CSc1nc(CN)c[nH]1", "delta_h_a_to_b_kj_per_mol": 1, "delta_g_a_to_b_kj_per_mol": 0}